## Heats of reaction, computed (gas phase, 298.15 K, from a machine-learned potential, ±0.03 eV)

reaction: type; ΔH (eV); Gibbs energy of reaction (eV); log10 K
- C=COCC(=C)C=C + Cl → C=COCC(=C)C(C)Cl: addition of hydrogen chloride to the C=C bond; -0.587; -0.123; 2.1
- C=COCC(=C)C=C + Cl → C=COCC(=C)CCCl: addition of hydrogen chloride to the C=C bond; -0.532; -0.071; 1.2
- C=COCC(=C)C=C + C=C → C=COCC1=CCCCC1: Diels-Alder reaction with ethylene; -1.798; -1.213; 20.5
- C=COCC(=C)C=C + Br → C=CC(=C)COCCBr: addition of hydrogen bromide to the C=C bond; -0.525; -0.067; 1.1
- C=COCC(=C)C=C + ClCl → C=COC(Cl)C(=C)C=C + Cl: chlorination of a saturated carbon; -1.267; -1.258; 21.3
- C=COCC(=C)C=C + BrBr → C=CC(=C)COC(Br)CBr: addition of bromine to the C=C bond; -1.220; -0.729; 12.3
- C=COCC(=C)C=C + BrBr → C=COCC(Br)(C=C)CBr: addition of bromine to the C=C bond; -1.016; -0.513; 8.7
- C=COCC(=C)C=C + C → C=CC(=C)C + C=COC: exchange of groups with methane; 0.140; 0.059; -1.0
- CCCC(O)C#N → CCC=CC#N + O: loss of water; 0.214; -0.266; 4.5
- CCCC(O)C#N → CCCC(=O)C#N + [H][H]: loss of hydrogen from the alcohol; 0.806; 0.419; -7.1
- CCCC(O)C#N + O → CCCC(O)C(N)=O: addition of water to the C≡N bond; -0.962; -0.468; 7.9
- CCCC(O)C#N + ClCl → CC(Cl)CC(O)C#N + Cl: chlorination of a saturated carbon; -1.384; -1.345; 22.7
- CCCC(O)C#N + ClCl → CCCC(O)(Cl)C#N + Cl: chlorination of a saturated carbon; -1.286; -1.247; 21.1
- CCCC(O)C#N + C → CC#N + CCCCO: exchange of groups with methane; 0.066; 0.013; -0.2
- OCN1CCC(S)C1 + ClCl → OC(Cl)N1CCC(S)C1 + Cl: chlorination of a saturated carbon; -1.490; -1.466; 24.8
- OCN1CCC(S)C1 + ClCl → OCN1CCC(S)(Cl)C1 + Cl: chlorination of a saturated carbon; -1.262; -1.220; 20.6
- OCN1CCC(S)C1 → O=CN1CCC(S)C1 + [H][H]: loss of hydrogen from the alcohol; 0.046; -0.332; 5.6
- CCC(C)P(=O)(O)O + ClCl → CCC(CCl)P(=O)(O)O + Cl: chlorination of a saturated carbon; -1.230; -1.169; 19.8
- CCC(C)P(=O)(O)O + ClCl → CCC(C)(Cl)P(=O)(O)O + Cl: chlorination of a saturated carbon; -1.245; -1.168; 19.7
- CCC(C)P(=O)(O)O + C → CCC + CCP(=O)(O)O: exchange of groups with methane; 0.111; 0.033; -0.6
- CC(=O)CC(C)CCN + O → CC(CCN)CC(C)(O)O: hydration of the carbonyl group; -0.259; 0.299; -5.1
- CC(=O)CC(C)CCN + ClCl → CC(=O)CC(C)CC(N)Cl + Cl: chlorination of a saturated carbon; -1.520; -1.481; 25.0
- CC(=O)CC(C)CCN + C#N → CC(CCN)CC(C)(O)C#N: addition of hydrogen cyanide to the carbonyl group; -0.350; 0.141; -2.4
- CC(=O)CC(C)CCN + ClCl → CC(=O)CC(CCl)CCN + Cl: chlorination of a saturated carbon; -1.245; -1.246; 21.1
- CC(=O)CC(C)CCN + [H][H] → CC(O)CC(C)CCN: hydrogenation of the C=O bond; -0.490; -0.059; 1.0
- CC(=O)CC(C)CCN + CO → COC(C)(O)CC(C)CCN: addition of methanol to the carbonyl group; -0.232; 0.343; -5.8
- CC(=O)CC(C)CCN + CN → CN=C(C)CC(C)CCN + O: imine formation with methylamine; 0.070; 0.108; -1.8
- CC(=O)CC(C)CCN + C → CC(C)=O + CC(C)CCN: exchange of groups with methane; 0.168; 0.028; -0.5
- c1cc2c(nn1)CCO2 + ClCl → ClC1COc2ccnnc21 + Cl: chlorination of a saturated carbon; -1.175; -1.145; 19.4
- c1cc2c(nn1)CCO2 + ClCl → Clc1cc2c(nn1)CCO2 + Cl: chlorination of the aromatic ring; -1.262; -1.240; 21.0
- c1cc2c(nn1)CCO2 + ClCl → ClC1Cc2nnccc2O1 + Cl: chlorination of a saturated carbon; -1.339; -1.306; 22.1
- c1cc2c(nn1)CCO2 + O[N+](=O)[O-] → O=[N+]([O-])c1cc2c(nn1)CCO2 + O: nitration of the aromatic ring with nitric acid; -1.123; -1.070; 18.1
- c1cc2c(nn1)CCO2 + O[N+](=O)[O-] → O=[N+]([O-])c1cnnc2c1OCC2 + O: nitration of the aromatic ring with nitric acid; -1.010; -0.960; 16.2
- c1cc2c(nn1)CCO2 + ClCl → Clc1cnnc2c1OCC2 + Cl: chlorination of the aromatic ring; -1.172; -1.154; 19.5